## Conformers (calculated, gas phase, atoms numbered as in the SMILES, hydrogens last, machine-learned potential, ±0.1 kcal/mol)

### C=NCCC(C)=O

| conformer | shape | ΔE (kcal/mol) |
| --- | --- | --- |
| 1 | C1-N2-C3-C4 -116°; N2-C3-C4-C5 73°; C3-C4-C5-C6 -161° | 0.00 |
| 2 | C1-N2-C3-C4 -124°; N2-C3-C4-C5 -175°; C3-C4-C5-C6 -177° | 0.74 |

### C=NCCO

| conformer | shape | ΔE (kcal/mol) |
| --- | --- | --- |
| 1 | C1-N2-C3-C4 131°; N2-C3-C4-O5 58°; C3-C4-O5-H12 -46°; hydrogen bond O5-H···N2 2.30 Å | 0.00 |
| 2 | C1-N2-C3-C4 -121°; N2-C3-C4-O5 63°; C3-C4-O5-H12 -64° | 0.26 |
| 3 | C1-N2-C3-C4 -109°; N2-C3-C4-O5 71°; C3-C4-O5-H12 -167° | 1.80 |
| 4 | C1-N2-C3-C4 -111°; N2-C3-C4-O5 68°; C3-C4-O5-H12 69° | 2.29 |
| 5 | C1-N2-C3-C4 179°; N2-C3-C4-O5 180°; C3-C4-O5-H12 180° | 3.79 |

### C=NCF

| conformer | shape | ΔE (kcal/mol) |
| --- | --- | --- |
| 1 | C1-N2-C3-F4 0° | 0.00 |
| 2 | C1-N2-C3-F4 179° | 4.25 |

### C=NCN(C)C

| conformer | shape | ΔE (kcal/mol) |
| --- | --- | --- |
| 1 | C1-N2-C3-N4 -127°; N2-C3-N4-C5 63° | 0.00 |
| 2 | C1-N2-C3-N4 -128°; N2-C3-N4-C5 -64° | 1.27 |

### C=NCO

| conformer | shape | ΔE (kcal/mol) |
| --- | --- | --- |
| 1 | C1-N2-C3-O4 128°; N2-C3-O4-H9 48° | 0.00 |
| 2 | C1-N2-C3-O4 0°; N2-C3-O4-H9 178° | 0.05 |
| 3 | C1-N2-C3-O4 -180°; N2-C3-O4-H9 -1° | 1.45 |
| 4 | C1-N2-C3-O4 178°; N2-C3-O4-H9 -179° | 4.44 |

### C=NCOC(C)=O

| conformer | shape | ΔE (kcal/mol) |
| --- | --- | --- |
| 1 | C1-N2-C3-O4 0°; N2-C3-O4-C5 180°; C3-O4-C5-C6 -179° | 0.00 |
| 2 | C1-N2-C3-O4 126°; N2-C3-O4-C5 -79°; C3-O4-C5-C6 176° | 0.65 |
| 3 | C1-N2-C3-O4 179°; N2-C3-O4-C5 179°; C3-O4-C5-C6 -180° | 2.76 |
| 4 | C1-N2-C3-O4 -125°; N2-C3-O4-C5 -74°; C3-O4-C5-C6 -7° | 6.95 |